Heats of reaction (computed, gas phase, 298.15 K, machine-learned potential, ±0.6 kcal/mol)

| reaction | type | heat of reaction (kcal/mol) | Gibbs energy of reaction (kcal/mol) | log10 K |
| --- | --- | --- | --- | --- |
| C1NCC2CCOC2N1 + ClCl -> ClC1NCNC2OCCC12 + Cl | chlorination of a saturated carbon | -34.0 | -33.5 | 24.6 |
| C1NCC2CNCSC2S1 + ClCl -> ClC1NCC2CNCSC2S1 + Cl | chlorination of a saturated carbon | -28.3 | -27.8 | 20.4 |
| C1NCC2OCCC2N1 + ClCl -> ClC1NCNC2CCOC12 + Cl | chlorination of a saturated carbon | -30.3 | -30.1 | 22.1 |